Relaxed molecules: calculated positions (Å); atoms in no particular order

Positions:
H1 -2.948 0.872 -0.993
H2 -1.906 -2.544 -0.675
H3 3.375 -0.060 0.027
C4 1.285 1.180 -1.130
H5 1.006 -1.217 1.164
H6 1.656 1.175 -2.153
H7 0.260 1.544 -1.129
C8 -2.481 1.439 1.255
H9 2.739 -1.694 -0.264
O10 -1.522 -0.776 0.201
C11 0.818 -0.220 0.761
N12 -1.059 1.174 1.299
C13 2.711 -0.662 -0.612
C14 -0.653 0.085 0.788
H15 -0.213 -2.008 -0.841
H16 1.302 0.510 1.421
H17 -2.704 2.250 1.943
C18 -1.066 -2.078 -0.172
S19 -3.045 2.049 -0.364
H20 3.096 -0.631 -1.629
N21 1.343 -0.174 -0.598
H22 -3.076 0.567 1.523
H23 -0.812 -2.661 0.713
H24 1.896 1.878 -0.538

Bonds of each atom but hydrogen, with their lengths:
C4: H6 1.088, H7 1.088, N21 1.456, H24 1.100
C8: N12 1.447, H17 1.087, S19 1.820, H22 1.089
O10: C14 1.357, C18 1.429
C11: H5 1.092, C14 1.503, H16 1.097, N21 1.458
N12: C8 1.447, C14 1.270
C13: H3 1.101, H9 1.089, H20 1.088, N21 1.453
C14: O10 1.357, C11 1.503, N12 1.270
C18: H2 1.084, O10 1.429, H15 1.086, H23 1.090
S19: H1 1.338, C8 1.820
N21: C4 1.456, C11 1.458, C13 1.453

Double bond: N12=C14

C14=N12 Z: O10 and C8 on the same side

SMILES: CO/C(CN(C)C)=N\CS

Atoms in the order of the SMILES: C18, O10, C14, C11, N21, C13, C4, N12, C8, S19

Positions:
N1 2.878 -2.137 1.101
H2 -2.414 1.945 -0.816
H3 -0.469 -1.450 0.181
C4 1.176 -0.174 0.779
O5 -2.690 1.353 -1.546
H6 0.480 -0.857 -1.165
H7 1.708 0.701 0.410
H8 0.750 0.095 1.743
O9 -0.993 1.533 0.311
O10 -1.725 0.299 -1.405
C11 -0.908 0.540 -0.368
C12 2.133 -1.263 0.968
C13 0.074 -0.582 -0.194

Bonds of each atom but hydrogen, with their lengths:
N1: C12 1.156
C4: H7 1.088, H8 1.088, C12 1.462, C13 1.526
O5: H2 0.980, O10 1.436
O9: C11 1.206
O10: O5 1.436, C11 1.342
C11: O9 1.206, O10 1.342, C13 1.501
C12: N1 1.156, C4 1.462
C13: H3 1.090, C4 1.526, H6 1.088, C11 1.501

Double bond: O9=C11
Triple bond: N1#C12

SMILES: N#CCCC(=O)OO

Atoms in the order of the SMILES: N1, C12, C4, C13, C11, O9, O10, O5